**Proton affinities of CC(=O)C=C(O)C=O, calculated (gas phase, 298.15 K, machine-learned potential, ±0.5 kcal/mol)**

ion formed: atom, proton affinity (kcal/mol)
- CC(=[OH+])C=C(O)C=O: O, 199.3